**Conformers, calculated (isolated molecules, atoms numbered as in the SMILES, hydrogens last, ±0.4 kJ/mol)**

C[C@H](C=O)C(N)=O:

| conformer | shape | energy above the lowest (kJ/mol) |
| --- | --- | --- |
| 1 | C1-C2-C3-O4 177°; C1-C2-C5-N6 180°; C2-C5-N6-H13 -172°; hydrogen bond N6-H···O4 2.13 Å | 0.0 |
| 2 | C1-C2-C3-O4 -110°; C1-C2-C5-N6 102°; C2-C5-N6-H13 14°; hydrogen bond N6-H···O4 1.97 Å | 1.2 |
| 3 | C1-C2-C3-O4 5°; C1-C2-C5-N6 9°; C2-C5-N6-H13 -2° | 4.7 |

O=C(C[C@H]1CO1)C[C@@H](O)c1ccc([N+](=O)[O-])cc1:

| conformer | shape | energy above the lowest (kJ/mol) |
| --- | --- | --- |
| 1 | O1-C2-C3-C4 -110°; C2-C3-C4-C5 -150°; O1-C2-C7-C8 37°; C2-C7-C8-O9 -65°; C7-C8-O9-H27 48°; hydrogen bond O9-H···O1 1.98 Å | 0.0 |
| 2 | O1-C2-C3-C4 -104°; C2-C3-C4-C5 -146°; O1-C2-C7-C8 25°; C2-C7-C8-O9 -66°; C7-C8-O9-H27 56°; hydrogen bond O9-H···O1 2.05 Å | 0.1 |
| 3 | O1-C2-C3-C4 -93°; C2-C3-C4-C5 -144°; O1-C2-C7-C8 -3°; C2-C7-C8-O9 60°; C7-C8-O9-H27 -63°; hydrogen bond O9-H···O1 2.08 Å | 2.1 |
| 4 | O1-C2-C3-C4 -96°; C2-C3-C4-C5 -144°; O1-C2-C7-C8 -5°; C2-C7-C8-O9 60°; C7-C8-O9-H27 -63°; hydrogen bond O9-H···O1 2.07 Å | 2.3 |
| 5 | O1-C2-C3-C4 1°; C2-C3-C4-C5 95°; O1-C2-C7-C8 -8°; C2-C7-C8-O9 63°; C7-C8-O9-H27 -63°; hydrogen bond O9-H···O1 2.08 Å | 4.0 |

C(=C\[C@H]1COc2ncnnc2C1)/c1ccnnc1:

| conformer | shape | energy above the lowest (kJ/mol) |
| --- | --- | --- |
| 1 | C1-C2-C3-C4 117°; C2-C1-C13-C14 -13° | 0.0 |
| 2 | C1-C2-C3-C4 114°; C2-C1-C13-C14 163° | 0.1 |
| 3 | C1-C2-C3-C4 -124°; C2-C1-C13-C14 -18° | 0.3 |
| 4 | C1-C2-C3-C4 -124°; C2-C1-C13-C14 14° | 0.3 |
| 5 | C1-C2-C3-C4 -123°; C2-C1-C13-C14 -165° | 1.0 |

N#CC[C@H](N=O)c1ccco1:

| conformer | shape | energy above the lowest (kJ/mol) |
| --- | --- | --- |
| 1 | C2-C3-C4-N5 -174°; C3-C4-N5-O6 -6°; C3-C4-C7-C8 -131° | 0.0 |
| 2 | C2-C3-C4-N5 -66°; C3-C4-N5-O6 -11°; C3-C4-C7-C8 -136° | 2.1 |
| 3 | C2-C3-C4-N5 -180°; C3-C4-N5-O6 127°; C3-C4-C7-C8 -142° | 3.2 |
| 4 | C2-C3-C4-N5 68°; C3-C4-N5-O6 1°; C3-C4-C7-C8 58° | 4.4 |
| 5 | C2-C3-C4-N5 -69°; C3-C4-N5-O6 113°; C3-C4-C7-C8 100° | 9.7 |

C[Si](C)(C)CC(=O)NO:

| conformer | shape | energy above the lowest (kJ/mol) |
| --- | --- | --- |
| 1 | C1-Si2-C5-C6 -52°; Si2-C5-C6-O7 -67°; C5-C6-N8-O9 174°; C6-N8-O9-H22 4°; hydrogen bond O9-H···O7 1.92 Å | 0.0 |
| 2 | C1-Si2-C5-C6 54°; Si2-C5-C6-O7 -94°; C5-C6-N8-O9 28°; C6-N8-O9-H22 -115° | 7.5 |
| 3 | C1-Si2-C5-C6 74°; Si2-C5-C6-O7 -76°; C5-C6-N8-O9 -24°; C6-N8-O9-H22 120° | 9.9 |

FC(F)(F)O[C@H](Cl)COc1ccccc1:

| conformer | shape | energy above the lowest (kJ/mol) |
| --- | --- | --- |
| 1 | F1-C2-O5-C6 -63°; C2-O5-C6-Cl7 -96°; O5-C6-C8-O9 -68°; C6-C8-O9-C10 179°; C8-O9-C10-C11 0° | 0.0 |
| 2 | F1-C2-O5-C6 -62°; C2-O5-C6-Cl7 -98°; O5-C6-C8-O9 -67°; C6-C8-O9-C10 -75°; C8-O9-C10-C11 -7° | 0.9 |
| 3 | F1-C2-O5-C6 -62°; C2-O5-C6-Cl7 -97°; O5-C6-C8-O9 -177°; C6-C8-O9-C10 -179°; C8-O9-C10-C11 179° | 3.4 |
| 4 | F1-C2-O5-C6 75°; C2-O5-C6-Cl7 81°; O5-C6-C8-O9 -64°; C6-C8-O9-C10 177°; C8-O9-C10-C11 3° | 12.3 |